Bonds broken and formed, computed (isolated molecules, 298.15 K, bond dissociation enthalpies in kcal/mol, from a machine-learned potential, ±0.6 kcal/mol)

CC(C)N1CCN(C(C)(C)C)CC1 + CCl -> CN1CCN(C(C)(C)C)CC1 + CC(C)Cl; broken N-C in CC(C)N1CCN(C(C)(C)C)CC1 78.7, C-Cl in CCl 83.6; formed N-C in CN1CCN(C(C)(C)C)CC1 80.7, C-Cl in CC(C)Cl 85.3; ΔH 162.3 - 166.0 = -3.7 kcal/mol

CN(CCl)C(=O)CF + BrBr -> CN(C(=O)CF)C(Cl)Br + Br; broken C-H in CN(CCl)C(=O)CF 96.1, Br-Br in BrBr 46.0; formed C-Br in CN(C(=O)CF)C(Cl)Br 61.6, H-Br in Br 87.2; ΔH 142.1 - 148.8 = -6.7 kcal/mol